**Electron affinities of radicals (calculated, gas phase, 298.15 K, from a machine-learned potential, ±0.5 kcal/mol)**

radical	anion	electron affinity (kcal/mol)
Cc1ccc(CC(=O)N(C)C[NH])cc1	Cc1ccc(CC(=O)N(C)C[NH-])cc1	38.8
Cc1ccc([CH]C(=O)N(C)CN)cc1	Cc1ccc([CH-]C(=O)N(C)CN)cc1	44.0
[CH2]C(=O)Oc1ncc(O)cn1	[CH2-]C(=O)Oc1ncc(O)cn1	49.6
[O]Cc1cocc1[N+](=O)[O-]	O=[N+]([O-])c1cocc1C[O-]	56.8
FC(F)PC[S]	FC(F)PC[S-]	59.8
CC(=O)Oc1ncc([O])cn1	CC(=O)Oc1ncc([O-])cn1	72.0
[O]C(=O)c1cc2c(s1)CCC2	O=C([O-])c1cc2c(s1)CCC2	84.6
[NH]S(=O)(=O)c1cncs1	[NH-]S(=O)(=O)c1cncs1	85.7